**Geometry, calculated (isolated molecules, Å, at the energy minimum)**

22
C4H12N2O2S2
H 1.493 2.935 -0.567
O -1.064 0.552 -1.973
C -0.289 1.456 0.774
S -0.210 -0.315 -1.227
H 0.830 -4.410 0.443
H -1.136 1.792 0.177
H -1.771 -2.061 -1.129
H -0.458 -4.258 -0.764
S -0.437 -2.474 0.848
H 1.413 2.305 1.764
H -2.030 -0.864 0.153
H -0.048 3.261 1.892
H -0.668 0.920 1.651
N 1.012 3.502 0.120
C -1.279 -1.460 -0.365
C 0.314 -3.719 -0.219
O 0.822 -1.072 -1.860
H 1.018 -3.262 -0.906
C 0.545 2.657 1.204
N 0.515 0.575 -0.074
H 0.227 3.922 -0.360
H 1.201 0.019 0.419

Structure: CSCS(=O)(=O)NCCN